# Calculated effects of one substituent (isolated molecules, 298.15 K, from a machine-learned potential, ±0.03 eV)

## Bond dissociation enthalpy

| substituent | molecule | product | bond dissociation enthalpy (eV) |
| --- | --- | --- | --- |
| nitro | COC[N+](=O)[O-] | [CH3] + [O]C[N+](=O)[O-] | 3.615 |
| phenyl | COCc1ccccc1 (methoxymethylbenzene) | [CH3] + [O]Cc1ccccc1 | 3.629 |
| trifluoromethoxy | COCOC(F)(F)F | [CH3] + [O]COC(F)(F)F | 3.649 |
| oxiranyl | COCC1CO1 (methoxymethyloxirane) | [CH3] + [O]CC1CO1 | 3.654 |
| 2-hydroxyethyl | COCCCO | [CH3] + [O]CCCO | 3.678 |

## Deprotonation enthalpy

| substituent | molecule | product | deprotonation enthalpy (eV) |
| --- | --- | --- | --- |
| cyano | N#CC(NC(=O)c1ccccc1)C(F)(F)F | N#C[C-](NC(=O)c1ccccc1)C(F)(F)F | 14.672 |
| methylsulfonyl | CS(=O)(=O)C(NC(=O)c1ccccc1)C(F)(F)F | CS(=O)(=O)[C-](NC(=O)c1ccccc1)C(F)(F)F | 14.772 |
| carboxy | O=C(NC(C(=O)O)C(F)(F)F)c1ccccc1 | O=C(N[C-](C(=O)O)C(F)(F)F)c1ccccc1 | 14.804 |
| methoxycarbonyl | COC(=O)C(NC(=O)c1ccccc1)C(F)(F)F | COC(=O)[C-](NC(=O)c1ccccc1)C(F)(F)F | 14.951 |
| carbamoyl | NC(=O)C(NC(=O)c1ccccc1)C(F)(F)F | NC(=O)[C-](NC(=O)c1ccccc1)C(F)(F)F | 15.161 |

## Hydrolysis of the C(=O)-N bond with O

| substituent | molecule | product | reaction enthalpy (eV) |
| --- | --- | --- | --- |
| acetoxy | CC(=O)OCNC(=O)CO | CC(=O)OCN + O=C(O)CO | 0.247 |
| 4-pyridyl | O=C(CO)NCc1ccncc1 | NCc1ccncc1 + O=C(O)CO | 0.288 |
| H | CNC(=O)CO | CN + O=C(O)CO | 0.323 |
| phenyl | O=C(CO)NCc1ccccc1 | NCc1ccccc1 + O=C(O)CO | 0.326 |
| benzyl | O=C(CO)NCCc1ccccc1 | NCCc1ccccc1 + O=C(O)CO | 0.354 |